**Vibrations (calculated, isolated molecules, harmonic)**

CC[C@H](C)CCC(=O)O, C7H14O2:

Vibrational wavenumbers, cm⁻¹: 23, 36, 70, 121, 209, 212, 238, 278, 316, 350, 412, 449, 529, 536, 629, 663, 769, 788, 822, 894, 928, 979, 993, 1002, 1063, 1070, 1131, 1154, 1184, 1190, 1237, 1265, 1311, 1319, 1345, 1358, 1395, 1407, 1414, 1417, 1430, 1474, 1483, 1491, 1504, 1507, 1511, 1523, 1817, 3011, 3023, 3027, 3036, 3037, 3053, 3064, 3084, 3101, 3109, 3115, 3119, 3127, 3771
Zero-point energy: 128.5 kcal/mol
Entropy at 298.15 K (vibrations below 60 cm^-1 counted as 60): 425.9 J/(mol K)
Rotational constants (GHz): 2.504, 0.858, 0.771

CC[C@H](C)CCC(C)=O, C8H16O:

Vibrational wavenumbers, cm⁻¹: 22, 42, 67, 100, 112, 197, 216, 226, 282, 307, 343, 411, 438, 468, 478, 610, 755, 768, 791, 863, 908, 918, 969, 975, 1007, 1032, 1059, 1080, 1152, 1161, 1189, 1203, 1235, 1262, 1307, 1326, 1374, 1384, 1391, 1402, 1409, 1416, 1419, 1459, 1474, 1478, 1486, 1492, 1504, 1506, 1514, 1523, 1774, 3013, 3020, 3026, 3029, 3038, 3041, 3044, 3062, 3067, 3088, 3101, 3110, 3114, 3114, 3123, 3164
Zero-point energy: 142.2 kcal/mol
Entropy at 298.15 K (vibrations below 60 cm^-1 counted as 60): 443.5 J/(mol K)
Rotational constants (GHz): 3.004, 0.760, 0.715

CC[C@H](C)CCC(C)C, C9H20:

Vibrational wavenumbers, cm⁻¹: 35, 61, 90, 108, 132, 210, 229, 246, 248, 260, 277, 333, 392, 402, 429, 471, 515, 765, 783, 819, 856, 927, 929, 932, 969, 973, 986, 1022, 1047, 1070, 1090, 1131, 1187, 1188, 1205, 1206, 1250, 1277, 1304, 1325, 1329, 1365, 1376, 1385, 1391, 1406, 1406, 1416, 1417, 1422, 1480, 1490, 1495, 1499, 1503, 1505, 1505, 1511, 1514, 1518, 1523, 2993, 3004, 3005, 3011, 3017, 3024, 3027, 3029, 3035, 3041, 3056, 3065, 3095, 3100, 3104, 3107, 3108, 3115, 3116, 3123
Zero-point energy: 172.0 kcal/mol
Entropy at 298.15 K (vibrations below 60 cm^-1 counted as 60): 450.9 J/(mol K)
Rotational constants (GHz): 3.659, 0.582, 0.561

CC[C@H](C)CCF, C6H13F:

Vibrational wavenumbers, cm⁻¹: 52, 89, 139, 216, 237, 262, 306, 337, 390, 518, 547, 748, 782, 858, 891, 968, 1004, 1007, 1026, 1049, 1097, 1154, 1182, 1195, 1248, 1284, 1308, 1345, 1372, 1387, 1413, 1418, 1421, 1428, 1478, 1495, 1507, 1509, 1515, 1517, 1531, 3029, 3031, 3035, 3042, 3046, 3059, 3070, 3078, 3106, 3110, 3112, 3113, 3119
Zero-point energy: 114.6 kcal/mol
Entropy at 298.15 K (vibrations below 60 cm^-1 counted as 60): 380.4 J/(mol K)
Rotational constants (GHz): 3.456, 1.642, 1.372